**Vibrations (computed, isolated molecules, harmonic)**

FC(F)(F)O[C@@H]1CCOC[C@@H]1/N=N\c1ncc2c(n1)CCSCC2, C14H17F3N4O2S

Frequencies (harmonic, cm-1): 14, 19, 27, 37, 46, 75, 92, 96, 113, 145, 184, 191, 205, 221, 233, 262, 287, 301, 333, 364, 385, 404, 409, 443, 458, 462, 475, 504, 524, 534, 570, 579, 618, 633, 641, 654, 668, 711, 717, 728, 749, 768, 830, 850, 876, 884, 902, 922, 936, 938, 951, 976, 981, 988, 1023, 1026, 1036, 1041, 1070, 1073, 1146, 1148, 1150, 1159, 1167, 1172, 1185, 1216, 1240, 1246, 1251, 1264, 1270, 1290, 1295, 1306, 1314, 1321, 1331, 1332, 1346, 1351, 1359, 1374, 1382, 1405, 1412, 1414, 1442, 1458, 1463, 1471, 1476, 1482, 1490, 1505, 1516, 1596, 1610, 1626, 3022, 3033, 3037, 3041, 3045, 3048, 3050, 3054, 3085, 3102, 3106, 3107, 3111, 3114, 3123, 3124, 3160
Zero-point energy: 835 kJ/mol
Entropy at 298.15 K (vibrations below 60 cm^-1 counted as 60): 631.3 J/(mol K)
Rotational constants (GHz): 0.435, 0.107, 0.102

FC(F)(F)O[C@@H]1CCOCCc2nc[nH]c21, C9H11F3N2O2

Frequencies (harmonic, cm-1): 24, 41, 61, 110, 133, 167, 216, 221, 244, 294, 310, 393, 403, 426, 447, 485, 518, 548, 573, 631, 644, 656, 672, 680, 730, 776, 821, 836, 879, 893, 923, 944, 960, 1026, 1032, 1049, 1081, 1123, 1130, 1159, 1168, 1179, 1227, 1249, 1256, 1269, 1282, 1299, 1321, 1330, 1351, 1371, 1382, 1403, 1410, 1421, 1428, 1483, 1488, 1500, 1505, 1516, 1528, 1637, 3005, 3011, 3060, 3063, 3072, 3085, 3102, 3117, 3128, 3263, 3657
Zero-point energy: 549 kJ/mol
Entropy at 298.15 K (vibrations below 60 cm^-1 counted as 60): 483.4 J/(mol K)
Rotational constants (GHz): 0.856, 0.397, 0.301

FC(F)(F)O[C@@H]1CCOCN1, C5H8F3NO2

Frequencies (harmonic, cm-1): 35, 76, 112, 189, 211, 307, 371, 400, 448, 473, 524, 544, 594, 626, 676, 707, 757, 838, 866, 928, 950, 974, 1013, 1064, 1101, 1143, 1163, 1172, 1193, 1250, 1265, 1277, 1320, 1340, 1366, 1390, 1401, 1420, 1456, 1474, 1509, 1511, 1534, 2968, 3016, 3074, 3117, 3125, 3132, 3133, 3574
Zero-point energy: 383 kJ/mol
Entropy at 298.15 K (vibrations below 60 cm^-1 counted as 60): 404.3 J/(mol K)
Rotational constants (GHz): 2.310, 0.688, 0.645

FC(F)(F)O[C@@H]1CCS[C@H](Cl)O1, C5H6ClF3O2S

Frequencies (harmonic, cm-1): 32, 54, 67, 142, 173, 210, 269, 287, 372, 378, 424, 452, 502, 541, 587, 632, 660, 691, 710, 749, 779, 863, 871, 948, 986, 1012, 1051, 1077, 1148, 1188, 1205, 1226, 1256, 1283, 1314, 1323, 1362, 1402, 1418, 1425, 1473, 1480, 3064, 3073, 3117, 3119, 3136, 3150
Zero-point energy: 315 kJ/mol
Entropy at 298.15 K (vibrations below 60 cm^-1 counted as 60): 441.2 J/(mol K)
Rotational constants (GHz): 1.261, 0.522, 0.441

FC(F)(F)O[C@@H]1CCS[C@H]1CNc1cnno1, C8H10F3N3O2S

Frequencies (harmonic, cm-1): 23, 28, 42, 54, 70, 89, 130, 156, 196, 207, 241, 272, 302, 355, 380, 443, 469, 474, 503, 529, 570, 610, 630, 653, 658, 694, 711, 711, 732, 735, 775, 853, 882, 917, 939, 948, 995, 1009, 1025, 1046, 1060, 1107, 1132, 1138, 1161, 1184, 1195, 1226, 1264, 1285, 1300, 1312, 1322, 1327, 1340, 1363, 1398, 1408, 1428, 1476, 1483, 1493, 1497, 1514, 1644, 3067, 3071, 3083, 3089, 3104, 3123, 3126, 3144, 3298, 3603
Zero-point energy: 513 kJ/mol
Entropy at 298.15 K (vibrations below 60 cm^-1 counted as 60): 533.2 J/(mol K)
Rotational constants (GHz): 0.570, 0.310, 0.241

FC(F)(F)O[C@@H]1CCS[C@@H]2C[C@H]2C1, C8H11F3OS

Frequencies (harmonic, cm-1): 27, 61, 70, 151, 177, 207, 258, 304, 314, 351, 387, 402, 434, 455, 498, 572, 633, 637, 656, 697, 731, 804, 841, 850, 899, 905, 940, 954, 991, 996, 1027, 1070, 1072, 1089, 1116, 1154, 1174, 1179, 1195, 1231, 1254, 1258, 1273, 1308, 1329, 1335, 1338, 1376, 1391, 1421, 1448, 1479, 1489, 1490, 1501, 3045, 3046, 3070, 3084, 3096, 3098, 3121, 3140, 3146, 3159, 3238
Zero-point energy: 493 kJ/mol
Entropy at 298.15 K (vibrations below 60 cm^-1 counted as 60): 452.0 J/(mol K)
Rotational constants (GHz): 1.429, 0.402, 0.358